# Computed bonds broken and formed (isolated molecules, 298.15 K, bond dissociation enthalpies in kJ/mol, machine-learned potential, ±2 kJ/mol)

CSC(C)CC(C)(C)C + water, O → methanol, CO + CC(S)CC(C)(C)C; broken C-S in CSC(C)CC(C)(C)C 304.6, O-H in water, O 496.4; formed C-O in methanol, CO 384.1, S-H in CC(S)CC(C)(C)C 361.6; ΔH 801.0 - 745.7 = 55.3 kJ/mol